# Bond lengths and angles of C1C[C@@H]2[C@@H](CN1)C[C@@H]1CCN[C@H]12, calculated (gas phase, atoms numbered as in the SMILES, hydrogens last)

| bond | length (Å) |
| --- | --- |
| C1-C2 | 1.536 |
| C2-C3 | 1.515 |
| C3-C4 | 1.543 |
| C4-C5 | 1.519 |
| C5-N6 | 1.465 |
| C4-C7 | 1.557 |
| C7-C8 | 1.531 |
| C8-C9 | 1.518 |
| C9-C10 | 1.556 |
| C10-N11 | 1.494 |
| N11-C12 | 1.451 |
| N6-C1 | 1.462 |
| C12-C8 | 1.519 |
| C12-C3 | 1.514 |

| angle | value (degrees) |
| --- | --- |
| C2-C1-N6 | 115.3 |
| C1-C2-C3 | 107.5 |
| C2-C3-C4 | 109.4 |
| C2-C3-C12 | 123.4 |
| C4-C3-C12 | 99.1 |
| C3-C4-C5 | 109.7 |
| C3-C4-C7 | 106.1 |
| C5-C4-C7 | 119.8 |
| C4-C5-N6 | 111.5 |
| C5-N6-C1 | 113.5 |
| C4-C7-C8 | 102.7 |
| C7-C8-C9 | 128.1 |
| C7-C8-C12 | 104.6 |
| C9-C8-C12 | 101.4 |